Calculated positions (Å), molecules relaxed and distorted. Atoms in the order of the SMILES, hydrogens last

C=CC[C@H]1CC[C@@H](c2ccc(C#N)cc2)C1:

1.841 eV higher:
Positions:
C1 -1.303 3.817 2.290
C2 -1.968 2.670 2.260
C3 -2.476 1.867 1.071
C4 -1.970 0.386 0.978
C5 -2.384 -0.268 -0.321
C6 -1.459 -1.520 -0.306
C7 -0.099 -1.055 0.314
C8 1.195 -1.240 -0.466
C9 2.216 -1.878 0.007
C10 3.364 -2.084 -0.724
C11 3.438 -1.470 -1.954
C12 4.616 -1.526 -2.792
N13 5.660 -1.707 -3.398
C14 2.337 -0.790 -2.425
C15 1.139 -0.647 -1.728
C16 -0.495 0.385 0.833
H17 -0.894 4.209 1.371
H18 -1.031 4.247 3.236
H19 -2.284 2.196 3.199
H20 -3.597 1.880 0.878
H21 -2.132 2.478 0.175
H22 -2.246 -0.049 1.876
H23 -2.278 0.341 -1.191
H24 -3.485 -0.617 -0.285
H25 -1.260 -1.832 -1.335
H26 -1.855 -2.373 0.170
H27 0.020 -1.658 1.310
H28 2.232 -2.306 1.044
H29 4.271 -2.566 -0.339
H30 2.365 -0.355 -3.409
H31 0.304 -0.097 -2.085
H32 -0.097 1.005 0.030
H33 0.103 0.647 1.719

Relaxed:
Positions:
C1 -1.287 3.749 2.250
C2 -2.020 2.637 2.245
C3 -2.450 1.907 1.013
C4 -1.917 0.480 0.953
C5 -2.379 -0.306 -0.271
C6 -1.443 -1.519 -0.320
C7 -0.134 -1.076 0.400
C8 1.109 -1.223 -0.433
C9 2.222 -1.908 0.051
C10 3.377 -2.032 -0.710
C11 3.430 -1.465 -1.981
C12 4.617 -1.590 -2.777
N13 5.573 -1.692 -3.421
C14 2.323 -0.776 -2.483
C15 1.180 -0.660 -1.712
C16 -0.398 0.381 0.835
H17 -0.959 4.207 1.326
H18 -0.998 4.232 3.173
H19 -2.328 2.206 3.193
H20 -3.543 1.874 0.974
H21 -2.114 2.453 0.127
H22 -2.236 -0.057 1.855
H23 -2.237 0.321 -1.158
H24 -3.432 -0.581 -0.233
H25 -1.251 -1.854 -1.338
H26 -1.885 -2.359 0.214
H27 -0.005 -1.685 1.296
H28 2.185 -2.351 1.037
H29 4.235 -2.566 -0.325
H30 2.369 -0.338 -3.470
H31 0.326 -0.124 -2.108
H32 -0.063 1.067 0.051
H33 0.134 0.645 1.747

OCc1cc(O)on1:

3.001 eV higher:
Positions:
O1 2.671 -0.239 0.069
C2 1.618 -0.865 0.139
C3 0.378 -0.206 -0.037
C4 -1.016 -0.596 0.111
C5 -1.636 0.521 -0.196
O6 -2.994 0.884 -0.323
O7 -0.890 1.646 -0.296
N8 0.547 1.211 -0.193
H9 2.512 0.770 0.046
H10 1.641 -1.599 -0.745
H11 1.637 -1.507 1.140
H12 -1.376 -1.572 0.115
H13 -3.067 1.678 -0.196

Relaxed:
Positions:
O1 2.781 -0.140 0.159
C2 1.624 -0.942 0.159
C3 0.365 -0.147 0.030
C4 -0.981 -0.598 0.044
C5 -1.675 0.553 -0.117
O6 -2.983 0.784 -0.183
O7 -0.867 1.610 -0.224
N8 0.459 1.148 -0.126
H9 2.511 0.766 -0.019
H10 1.668 -1.658 -0.666
H11 1.585 -1.515 1.088
H12 -1.366 -1.593 0.157
H13 -3.123 1.729 -0.303

C=CC/C=C\[C@H](CC(=O)O)OC=C:

Relaxed:
Positions:
C1 0.758 -2.942 1.877
C2 0.417 -1.744 2.347
C3 0.726 -0.447 1.657
C4 -0.521 0.358 1.438
C5 -0.991 0.828 0.281
C6 -0.352 0.703 -1.071
C7 0.211 2.037 -1.535
C8 1.424 2.440 -0.748
O9 2.195 1.684 -0.213
O10 1.589 3.776 -0.729
O11 -1.327 0.366 -2.058
C12 -1.767 -0.920 -2.077
C13 -1.419 -1.926 -1.276
H14 1.298 -3.046 0.944
H15 0.511 -3.848 2.412
H16 -0.127 -1.677 3.284
H17 1.257 -0.632 0.726
H18 1.405 0.141 2.282
H19 -1.104 0.561 2.331
H20 -1.920 1.388 0.278
H21 0.441 -0.045 -1.075
H22 0.513 1.954 -2.581
H23 -0.545 2.817 -1.475
H24 2.408 3.942 -0.244
H25 -2.479 -1.049 -2.879
H26 -1.865 -2.890 -1.455
H27 -0.738 -1.830 -0.446

9.776 eV higher:
Positions:
C1 0.753 -2.904 1.821
C2 0.370 -1.882 2.215
C3 0.757 -0.518 1.735
C4 -0.524 0.365 1.311
C5 -0.964 0.727 0.359
C6 -0.272 0.693 -1.205
C7 0.214 2.182 -1.487
C8 1.354 2.517 -0.855
O9 2.180 1.670 -0.120
O10 1.564 3.778 -0.794
O11 -1.159 0.407 -1.942
C12 -1.785 -0.985 -2.061
C13 -1.374 -1.925 -1.322
H14 1.367 -3.028 0.926
H15 0.490 -3.844 2.331
H16 -0.074 -1.794 3.370
H17 1.338 -0.524 0.735
H18 1.359 0.125 2.184
H19 -1.140 0.560 2.278
H20 -1.955 1.358 0.414
H21 0.485 0.053 -1.040
H22 0.369 2.015 -2.605
H23 -0.491 2.814 -1.549
H24 2.390 4.046 -0.193
H25 -2.623 -1.048 -2.849
H26 -1.960 -2.808 -1.394
H27 -0.619 -1.775 -0.426

CC(C)[C@H](C=O)/C=C\Cc1ccccc1:

Relaxed:
Positions:
C1 -3.021 1.904 1.046
C2 -2.988 0.385 0.953
C3 -4.116 -0.124 0.062
C4 -1.624 -0.096 0.433
C5 -1.595 -1.604 0.353
O6 -1.279 -2.234 -0.627
C7 -0.501 0.310 1.348
C8 0.687 0.805 0.987
C9 1.174 1.074 -0.407
C10 2.339 0.177 -0.754
C11 2.113 -1.152 -1.113
C12 3.180 -1.993 -1.407
C13 4.486 -1.518 -1.340
C14 4.719 -0.197 -0.982
C15 3.649 0.646 -0.691
H16 -2.883 2.345 0.057
H17 -3.981 2.244 1.434
H18 -2.234 2.285 1.695
H19 -3.123 -0.029 1.959
H20 -5.082 0.225 0.427
H21 -4.147 -1.212 0.017
H22 -3.989 0.247 -0.957
H23 -1.468 0.282 -0.578
H24 -1.869 -2.126 1.291
H25 -0.684 0.150 2.406
H26 1.402 1.018 1.775
H27 0.376 0.929 -1.131
H28 1.494 2.117 -0.478
H29 1.098 -1.528 -1.166
H30 2.990 -3.019 -1.689
H31 5.315 -2.172 -1.572
H32 5.731 0.182 -0.932
H33 3.834 1.677 -0.418

1.753 eV higher:
Positions:
C1 -3.085 1.865 1.044
C2 -2.967 0.372 0.973
C3 -4.145 -0.082 0.031
C4 -1.626 -0.071 0.489
C5 -1.587 -1.532 0.366
O6 -1.324 -2.205 -0.598
C7 -0.500 0.291 1.346
C8 0.649 0.881 0.966
C9 1.186 1.072 -0.391
C10 2.349 0.192 -0.743
C11 2.150 -1.141 -1.144
C12 3.193 -2.092 -1.448
C13 4.518 -1.545 -1.344
C14 4.782 -0.248 -1.054
C15 3.620 0.637 -0.661
H16 -2.872 2.285 0.047
H17 -3.950 2.258 1.463
H18 -2.237 2.243 1.687
H19 -3.044 -0.051 1.996
H20 -5.130 0.258 0.429
H21 -4.152 -1.200 0.037
H22 -4.011 0.274 -0.928
H23 -1.485 0.201 -0.585
H24 -1.869 -2.105 1.270
H25 -0.673 0.143 2.324
H26 1.337 0.981 1.775
H27 0.286 0.867 -1.128
H28 1.439 2.081 -0.409
H29 1.131 -1.484 -1.202
H30 3.002 -3.051 -1.726
H31 5.381 -2.164 -1.626
H32 5.702 0.096 -0.838
H33 3.858 1.667 -0.402